## Computed heats of reaction (gas phase, 298.15 K, ±0.5 to 1.2 kcal/mol)

reaction	reaction enthalpy (kcal/mol)	Gibbs energy of reaction (kcal/mol)
OCC1CCNC(Cl)C1 + Cl → OCC1CCNCC1 + ClCl	36.9	36.3
C=C1CCNCC1 + O → OCC1CCNCC1	-6.8	4.2
C#CCC(C=C)OC(=O)CC(C)Cl → C#CCC(C=C)OC(=O)CC=C + Cl	18.0	6.7
C#C + C=CCC(=O)OC(C=C)CC → C#CCC(C=C)OC(=O)CC=C + C	-6.3	-6.0
NNC(=Nc1nnc2ncncc2n1)c1cc(Cl)cnc1[N+](=O)[O-] + Cl → NNC(=Nc1nnc2ncncc2n1)c1cccnc1[N+](=O)[O-] + ClCl	26.4	25.0
Cc1cccnc1[N+](=O)[O-] + NNC=Nc1nnc2ncncc2n1 → NNC(=Nc1nnc2ncncc2n1)c1cccnc1[N+](=O)[O-] + C	-3.9	0.5
ON=CC1(C(F)F)COCCC1Cl + Cl → ON=CC1(C(F)F)CCCOC1 + ClCl	28.6	27.7
CC1(C=NO)CCCOC1 + FCF → ON=CC1(C(F)F)CCCOC1 + C	-6.9	-5.0
CCCSCN(C)C → C=CCSCN(C)C + [H][H]	28.6	20.2
CN(C)CSCC1CC=CCC1 → C=CCSCN(C)C + C=CC=C	38.3	23.4
CN + Cc1nc(C(C)C)cs1 → CC(C)c1csc(CN)n1 + C	-4.0	-1.6
CC(C)(Cl)c1csc(CN)n1 + Cl → CC(C)c1csc(CN)n1 + ClCl	32.0	31.0
C[Si](C)(C)C1CC=CCC1C=Cc1ccc(Cl)cc1 → C[Si](C)(C)C=CC=Cc1ccc(Cl)cc1 + C=CC=C	32.6	17.2
C[Si](C)(C)C=CC=Cc1ccc(Cl)cc1[N+](=O)[O-] + O → C[Si](C)(C)C=CC=Cc1ccc(Cl)cc1 + O[N+](=O)[O-]	25.1	23.4
C=CC(CO)OP(=O)(O)O + CC → C=C(C)C(CO)OP(=O)(O)O + C	-6.8	-5.0
CC(C)(Br)C(CO)OP(=O)(O)O → C=C(C)C(CO)OP(=O)(O)O + Br	18.5	7.4